Bond lengths and angles of CS(=O)(=O)[C@@]1(NC(=O)N[C@@H]2CCCCSCC2)C[C@@H]2CCCC[C@H]21 (calculated, isolated molecules, atoms numbered as in the SMILES, hydrogens last)

{"bond": "C1-S2", "length_angstrom": 1.765}
{"bond": "S2=O3", "length_angstrom": 1.435}
{"bond": "S2=O4", "length_angstrom": 1.443}
{"bond": "S2-C5", "length_angstrom": 1.813}
{"bond": "C5-N6", "length_angstrom": 1.439}
{"bond": "N6-C7", "length_angstrom": 1.402}
{"bond": "C7=O8", "length_angstrom": 1.221}
{"bond": "C7-N9", "length_angstrom": 1.352}
{"bond": "N9-C10", "length_angstrom": 1.462}
{"bond": "C10-C11", "length_angstrom": 1.539}
{"bond": "C11-C12", "length_angstrom": 1.530}
{"bond": "C12-C13", "length_angstrom": 1.525}
{"bond": "C13-C14", "length_angstrom": 1.521}
{"bond": "C14-S15", "length_angstrom": 1.817}
{"bond": "S15-C16", "length_angstrom": 1.814}
{"bond": "C16-C17", "length_angstrom": 1.525}
{"bond": "C5-C18", "length_angstrom": 1.568}
{"bond": "C18-C19", "length_angstrom": 1.543}
{"bond": "C19-C20", "length_angstrom": 1.509}
{"bond": "C20-C21", "length_angstrom": 1.540}
{"bond": "C21-C22", "length_angstrom": 1.539}
{"bond": "C22-C23", "length_angstrom": 1.542}
{"bond": "C23-C24", "length_angstrom": 1.511}
{"bond": "C24-C5", "length_angstrom": 1.552}
{"bond": "C17-C10", "length_angstrom": 1.527}
{"bond": "C24-C19", "length_angstrom": 1.525}
{"bond": "C1-H25", "length_angstrom": 1.087}
{"bond": "C1-H26", "length_angstrom": 1.088}
{"bond": "C1-H27", "length_angstrom": 1.085}
{"bond": "N6-H28", "length_angstrom": 1.008}
{"bond": "N9-H29", "length_angstrom": 1.011}
{"bond": "C10-H30", "length_angstrom": 1.094}
{"bond": "C11-H31", "length_angstrom": 1.090}
{"bond": "C11-H32", "length_angstrom": 1.089}
{"bond": "C12-H33", "length_angstrom": 1.092}
{"bond": "C12-H34", "length_angstrom": 1.093}
{"bond": "C13-H35", "length_angstrom": 1.091}
{"bond": "C13-H36", "length_angstrom": 1.093}
{"bond": "C14-H37", "length_angstrom": 1.091}
{"bond": "C14-H38", "length_angstrom": 1.090}
{"bond": "C16-H39", "length_angstrom": 1.090}
{"bond": "C16-H40", "length_angstrom": 1.089}
{"bond": "C17-H41", "length_angstrom": 1.095}
{"bond": "C17-H42", "length_angstrom": 1.093}
{"bond": "C18-H43", "length_angstrom": 1.087}
{"bond": "C18-H44", "length_angstrom": 1.089}
{"bond": "C19-H45", "length_angstrom": 1.090}
{"bond": "C20-H46", "length_angstrom": 1.094}
{"bond": "C20-H47", "length_angstrom": 1.091}
{"bond": "C21-H48", "length_angstrom": 1.091}
{"bond": "C21-H49", "length_angstrom": 1.093}
{"bond": "C22-H50", "length_angstrom": 1.090}
{"bond": "C22-H51", "length_angstrom": 1.094}
{"bond": "C23-H52", "length_angstrom": 1.092}
{"bond": "C23-H53", "length_angstrom": 1.092}
{"bond": "C24-H54", "length_angstrom": 1.098}

{"angle": "C1-S2-O3", "value_degrees": 108.3}
{"angle": "C1-S2-O4", "value_degrees": 107.8}
{"angle": "C1-S2-C5", "value_degrees": 103.8}
{"angle": "O3-S2-O4", "value_degrees": 118.4}
{"angle": "O3-S2-C5", "value_degrees": 110.2}
{"angle": "O4-S2-C5", "value_degrees": 107.3}
{"angle": "S2-C5-N6", "value_degrees": 108.5}
{"angle": "S2-C5-C18", "value_degrees": 110.2}
{"angle": "S2-C5-C24", "value_degrees": 114.1}
{"angle": "N6-C5-C18", "value_degrees": 120.8}
{"angle": "N6-C5-C24", "value_degrees": 115.3}
{"angle": "C18-C5-C24", "value_degrees": 86.8}
{"angle": "C5-N6-C7", "value_degrees": 125.0}
{"angle": "N6-C7-O8", "value_degrees": 119.9}